Bonds broken and formed, calculated (gas phase, 298.15 K, bond dissociation enthalpies in kcal/mol, ±0.5 kcal/mol):

[SiH3]C1CN=NN1 + ClCl -> [SiH3]C1NN=NC1Cl + Cl
Broken: C-H in [SiH3]C1CN=NN1 81.7, Cl-Cl in ClCl 57.8
Formed: C-Cl in [SiH3]C1NN=NC1Cl 65.0, H-Cl in Cl 103.0
ΔH = 139.5 - 168.0 = -28.5 kcal/mol

c1ccc(C2CN=NN2)cc1 + CCl -> Cc1ccccc1 + ClC1CN=NN1
Broken: C-C in c1ccc(C2CN=NN2)cc1 94.6, C-Cl in CCl 83.6
Formed: C-C in Cc1ccccc1 103.0, C-Cl in ClC1CN=NN1 78.2
ΔH = 178.2 - 181.2 = -3.0 kcal/mol